## Conformers of CC(C)[C@](N)(C#N)Cc1ccncc1, calculated (gas phase, atoms numbered as in the SMILES, hydrogens last, ±0.4 kJ/mol)

| conformer | shape | ΔE (kJ/mol) |
| --- | --- | --- |
| 1 | C1-C2-C4-N5 59°; C2-C4-N5-H22 -64°; C2-C4-C8-C9 -172°; C4-C8-C9-C10 -83° | 0.0 |
| 2 | C1-C2-C4-N5 -60°; C2-C4-N5-H22 -59°; C2-C4-C8-C9 -177°; C4-C8-C9-C10 -84° | 2.8 |
| 3 | C1-C2-C4-N5 -58°; C2-C4-N5-H22 -63°; C2-C4-C8-C9 57°; C4-C8-C9-C10 -101° | 6.1 |
| 4 | C1-C2-C4-N5 59°; C2-C4-N5-H22 178°; C2-C4-C8-C9 -171°; C4-C8-C9-C10 -81° | 9.5 |
| 5 | C1-C2-C4-N5 166°; C2-C4-N5-H22 -60°; C2-C4-C8-C9 60°; C4-C8-C9-C10 -113° | 11.6 |